# Calculated conformers (isolated molecules, atoms numbered as in the SMILES, hydrogens last, ±0.004 eV)

## CC(=O)O[C@@H]1CO[C@H](O)C1

conformer	shape	ΔE (eV)
1	C1-C2-O4-C5 -180°; C2-O4-C5-C6 -70°; O7-C8-O9-H18 59°	0.000
2	C1-C2-O4-C5 180°; C2-O4-C5-C6 -80°; O7-C8-O9-H18 -68°	0.001
3	C1-C2-O4-C5 -179°; C2-O4-C5-C6 -169°; O7-C8-O9-H18 58°	0.014
4	C1-C2-O4-C5 179°; C2-O4-C5-C6 -169°; O7-C8-O9-H18 59°	0.015
5	C1-C2-O4-C5 180°; C2-O4-C5-C6 65°; O7-C8-O9-H18 -81°; hydrogen bond O9-H···O3 1.88 Å	0.051

## CC#CC[C@@](O)(CCO)OC

conformer	shape	ΔE (eV)
1	C3-C4-C5-O6 -73°; C4-C5-O6-H17 170°; C4-C5-C7-C8 61°; C5-C7-C8-O9 71°; C7-C8-O9-H22 -41°; hydrogen bond O9-H···O10 1.96 Å	0.000
2	C3-C4-C5-O6 -65°; C4-C5-O6-H17 -49°; C4-C5-C7-C8 55°; C5-C7-C8-O9 63°; C7-C8-O9-H22 -50°; hydrogen bond O9-H···O10 2.07 Å	0.001
3	C3-C4-C5-O6 38°; C4-C5-O6-H17 -32°; C4-C5-C7-C8 175°; C5-C7-C8-O9 -77°; C7-C8-O9-H22 51°; hydrogen bond O9-H···O10 1.99 Å	0.003
4	C3-C4-C5-O6 49°; C4-C5-O6-H17 -46°; C4-C5-C7-C8 64°; C5-C7-C8-O9 173°; C7-C8-O9-H22 62°	0.053
5	C3-C4-C5-O6 175°; C4-C5-O6-H17 -44°; C4-C5-C7-C8 178°; C5-C7-C8-O9 -76°; C7-C8-O9-H22 50°; hydrogen bond O9-H···O10 2.00 Å	0.076

## NCC=O

conformer	shape	ΔE (eV)
1	H5-N1-C2-C3 -57°; N1-C2-C3-O4 -1°	0.000
2	H5-N1-C2-C3 -144°; N1-C2-C3-O4 10°	0.032
3	H5-N1-C2-C3 -162°; N1-C2-C3-O4 -146°	0.072

## C[C@@H](O)n1nc(C(F)(F)F)nc1/N=N/[C@@]12CC[C@@H]1CCNC2

conformer	shape	ΔE (eV)
1	C1-C2-O3-H27 -173°; C1-C2-N4-N5 -16°; N5-C6-C7-F8 122°; N11-C12-N13-N14 -156°; N13-N14-C15-C16 2°; N14 on C15 axial; C16 on C15 axial; C17 on C18 axial; hydrogen bond O3-H···N14 2.04 Å	0.000
2	C1-C2-O3-H27 55°; C1-C2-N4-N5 -57°; N5-C6-C7-F8 -7°; N11-C12-N13-N14 -2°; N13-N14-C15-C16 9°; N14 on C15 axial; C16 on C15 axial; C17 on C18 axial	0.044
3	C1-C2-O3-H27 61°; C1-C2-N4-N5 106°; N5-C6-C7-F8 127°; N11-C12-N13-N14 169°; N13-N14-C15-C16 160°; N14 on C15 axial; C16 on C15 axial; C17 on C18 axial; hydrogen bond O3-H···N14 1.92 Å	0.049
4	C1-C2-O3-H27 -176°; C1-C2-N4-N5 5°; N5-C6-C7-F8 -126°; N11-C12-N13-N14 13°; N13-N14-C15-C16 -132°; hydrogen bond O3-H···N13 2.17 Å	0.056
5	C1-C2-O3-H27 -174°; C1-C2-N4-N5 3°; N5-C6-C7-F8 -7°; N11-C12-N13-N14 7°; N13-N14-C15-C16 14°; N14 on C15 axial; C16 on C15 axial; C17 on C18 axial; hydrogen bond O3-H···N13 2.23 Å	0.062